**Torsional energies (calculated, isolated molecules, the rest relaxed at each angle, atoms numbered as in the SMILES, hydrogens last, ±0.1 kcal/mol)**

CC(=O)C[C@@H]1CO1:

C1-C2-C4-C5 angle (degrees)	torsional energy (kcal/mol)
-150	0.6
-120	1.4
-90	1.2
-60	1.3
-30	1.6
0	2.1
30	1.5
60	1.1
90	0.9
120	0.9
150	0.4
180	0.0

O=C1OC[C@@H](c2ccc(Cl)cc2)[C@@H]1[SiH3]:

C4-C5-C6-C7 angle (degrees)	torsional energy (kcal/mol)
-150	1.0
-120	0.0
-90	0.7
-60	1.1
-30	1.8
0	2.5
30	1.1
60	0.0
90	0.7
120	1.1
150	1.8
180	2.5

O[C@@H](Cl)CF:

O1-C2-C4-F5 angle (degrees)	torsional energy (kcal/mol)
-150	4.6
-120	6.9
-90	3.3
-60	0.0
-30	1.3
0	4.3
30	2.7
60	0.5
90	2.7
120	4.9
150	2.7
180	1.4

BC[SiH3]:

H4-B1-C2-Si3 angle (degrees)	torsional energy (kcal/mol)
-150	2.9
-120	1.0
-90	0.0
-60	0.8
-30	3.1
0	4.7
30	3.1
60	0.8
90	0.0
120	1.0
150	2.9
180	4.7